Computed tautomers (isolated molecules, 298.15 K, ±0.016 to 0.04 eV):

| tautomer A | tautomer B | ΔH (A to B) (eV) | ΔG (A to B) (eV) |
| --- | --- | --- | --- |
| C#CCCOCOCCC(C)=O | C#CCCOCOCCC(=C)O | 0.467 | 0.532 |
| C#CCCOCOCCC(C)=O | C#CCCOCOCC=C(C)O | 0.418 | 0.429 |
| CCC(=O)C=CCBr | CC=C(O)C=CCBr | 0.351 | 0.341 |
| O=C(O)CC=Cc1ccc(F)cc1 | OC(O)=CC=Cc1ccc(F)cc1 | 0.841 | 0.834 |
| O=[N+]([O-])C(c1ccccc1)C(F)(F)F | [O-][N+](O)=C(c1ccccc1)C(F)(F)F | 0.569 | 0.571 |
| CC(=O)c1cccc(S(=O)(=O)NCF)c1 | C=C(O)c1cccc(S(=O)(=O)NCF)c1 | 0.539 | 0.552 |
| CC(=O)NCC(C)CNC(C)=O | C=C(O)NCC(C)CNC(=C)O | 2.349 | 2.396 |
| CC(=O)NCC(C)CNC(C)=O | C=C(O)NCC(C)CNC(C)=O | 1.255 | 1.254 |
| CC(=O)NCC(C)CNC(C)=O | CC(O)=NCC(C)CN=C(C)O | 1.236 | 1.295 |
| CC(=O)NCC(C)CNC(C)=O | CC(=O)NCC(C)CN=C(C)O | 0.744 | 0.734 |
| CCC(CC(C(=O)OC)c1nn[nH]c1OC)c1nnncc1O | CCC(CC(=C(O)OC)c1[nH]nnc1OC)c1nnncc1O | 0.968 | 0.973 |
| CCC(CC(C(=O)OC)c1nn[nH]c1OC)c1nnncc1O | CCC(CC(C(=O)OC)c1nn[nH]c1OC)C1N=NN=CC1=O | 1.290 | 1.282 |
| CCC(CC(C(=O)OC)c1nn[nH]c1OC)c1nnncc1O | CCC(CC(=C(O)OC)c1n[nH]nc1OC)c1n[nH]ncc1=O | 0.378 | 0.346 |
| CCC(CC(C(=O)OC)c1nn[nH]c1OC)c1nnncc1O | CCC(CC(C(=O)OC)c1[nH]nnc1OC)c1nnncc1O | 0.021 | -0.005 |
| O=C(NC[N+](=O)[O-])c1cccc(C(F)(F)F)c1 | O=C(NC=[N+]([O-])O)c1cccc(C(F)(F)F)c1 | 0.429 | 0.414 |
| O=C(NC[N+](=O)[O-])c1cccc(C(F)(F)F)c1 | [O-][N+](O)=CN=C(O)c1cccc(C(F)(F)F)c1 | 0.670 | 0.696 |
| O=C(NC[N+](=O)[O-])c1cccc(C(F)(F)F)c1 | O=[N+]([O-])CN=C(O)c1cccc(C(F)(F)F)c1 | 0.534 | 0.562 |
| Oc1cc2ccc(Cc3ccccc3)cc2o1 | O=C1Cc2ccc(Cc3ccccc3)cc2O1 | -0.604 | -0.597 |
| C=CCC(O)=CC(C)=O | C=CC=C(O)C=C(C)O | 0.527 | 0.539 |
| C=CCC(O)=CC(C)=O | C=CCC(=O)C=C(C)O | 0.003 | 0.019 |
| C=CCC(O)=CC(C)=O | C=C(O)C=C(O)C=CC | 0.553 | 0.573 |
| C=CCC(O)=CC(C)=O | CC=CC(=O)CC(C)=O | -0.060 | -0.075 |
| O=C(O)CC(=O)CO | O=CC(O)CC(=O)O | 0.052 | 0.055 |
| O=C(O)CC(=O)CO | O=C(C=C(O)O)CO | 0.187 | 0.221 |
| O=C(O)CC(=O)CO | O=CC(O)C=C(O)O | 0.964 | 0.981 |
| O=C(O)CC(=O)CO | O=C(O)CC(O)=CO | 0.230 | 0.242 |